## Conformers (calculated, isolated molecules, atoms numbered as in the SMILES, hydrogens last, ±0.1 kcal/mol)

### N#C[C@H]1CCC[C@@H](C=O)C1

conformer	shape	energy above the lowest (kcal/mol)
1	C6-C7-C8-O9 124°; C2 on C3 equatorial; C8 on C7 equatorial	0.00
2	C6-C7-C8-O9 -16°; C2 on C3 axial; C8 on C7 axial	1.09
3	C6-C7-C8-O9 168°; C2 on C3 axial; C8 on C7 axial	2.71
4	C6-C7-C8-O9 -2°	5.75

### N#C[C@H]1CCC[C@@H](Cc2ccccc2)C1

conformer	shape	energy above the lowest (kcal/mol)
1	C6-C7-C8-C9 -63°; C7-C8-C9-C10 104°; C2 on C3 equatorial; C8 on C7 equatorial	0.00
2	C6-C7-C8-C9 63°; C7-C8-C9-C10 89°; C2 on C3 equatorial; C8 on C7 equatorial	0.57
3	C6-C7-C8-C9 -173°; C7-C8-C9-C10 -112°; C2 on C3 axial; C8 on C7 axial	1.51
4	C6-C7-C8-C9 -67°; C7-C8-C9-C10 -73°; C2 on C3 axial; C8 on C7 axial	2.29

### N#C[C@H]1CCC[C@@H](Cl)C1

conformer	shape	energy above the lowest (kcal/mol)
1	C2 on C3 equatorial; Cl8 on C7 equatorial	0.00
2	C2 on C3 axial; Cl8 on C7 axial	2.37
3	differs in other angles	6.20

### N#C[C@H]1CCC[C@H](F)C1

conformer	shape	energy above the lowest (kcal/mol)
1	C2 on C3 equatorial; F8 on C7 axial	0.00
2	C2 on C3 axial; F8 on C7 equatorial	0.56
3	differs in other angles	5.43
4	differs in other angles	6.05
5	differs in other angles	7.12

### N#C[C@H]1CCC[C@@H](F)C1

conformer	shape	energy above the lowest (kcal/mol)
1	C2 on C3 equatorial; F8 on C7 equatorial	0.00
2	C2 on C3 axial; F8 on C7 axial	1.35
3	differs in other angles	5.66

### N#C[C@H]1CCC[C@H](P(=O)(O)O)C1

conformer	shape	energy above the lowest (kcal/mol)
1	C6-C7-P8-O9 53°; C7-P8-O10-H21 158°; C7-P8-O11-H22 -120°; C2 on C3 axial; P8 on C7 equatorial	0.00
2	C6-C7-P8-O9 180°; C7-P8-O10-H21 -156°; C7-P8-O11-H22 123°; C2 on C3 axial; P8 on C7 equatorial	0.16
3	C6-C7-P8-O9 -60°; C7-P8-O10-H21 -142°; C7-P8-O11-H22 -77°; C2 on C3 axial; P8 on C7 equatorial	1.45